# Calculated heats of reaction (gas phase, 298.15 K, ±0.03 eV)

{"reaction": "CC(C)(C)c1ccc(C=O)nn1 + O ⇌ CC(C)(C)c1ccc(C(O)O)nn1", "heat_of_reaction_ev": -0.257, "gibbs_energy_of_reaction_ev": 0.235}
{"reaction": "CC(C)(C)c1ccc(C=O)nn1 + CO ⇌ COC(O)c1ccc(C(C)(C)C)nn1", "heat_of_reaction_ev": -0.486, "gibbs_energy_of_reaction_ev": 0.073}
{"reaction": "CC(C)(C)c1ccc(C=O)nn1 + NO ⇌ CC(C)(C)c1ccc(C=NO)nn1 + O", "heat_of_reaction_ev": -0.595, "gibbs_energy_of_reaction_ev": -0.533}
{"reaction": "CC(C)(C)c1ccc(C=O)nn1 + [H][H] ⇌ CC(C)(C)c1ccc(CO)nn1", "heat_of_reaction_ev": -0.757, "gibbs_energy_of_reaction_ev": -0.386}
{"reaction": "CC(C)(C)c1ccc(CN)nn1 + O[N+](=O)[O-] ⇌ CC(C)(C)c1cc([N+](=O)[O-])c(CN)nn1 + O", "heat_of_reaction_ev": -1.095, "gibbs_energy_of_reaction_ev": -1.016}
{"reaction": "CC(C)(C)c1ccc(CN)nn1 + ClCl ⇌ CC(C)(C)c1ccc(C(N)Cl)nn1 + Cl", "heat_of_reaction_ev": -1.486, "gibbs_energy_of_reaction_ev": -1.445}
{"reaction": "CC(C)(C)c1ccc(CN)nn1 + C ⇌ CN + Cc1ccc(C(C)(C)C)nn1", "heat_of_reaction_ev": 0.185, "gibbs_energy_of_reaction_ev": 0.078}
{"reaction": "CC(C)(C)c1ccc(CN)nn1 + O[N+](=O)[O-] ⇌ CC(C)(C)c1nnc(CN)cc1[N+](=O)[O-] + O", "heat_of_reaction_ev": -0.932, "gibbs_energy_of_reaction_ev": -0.872}
{"reaction": "CC(C)(C)c1ccc(CO)nn1 + O[N+](=O)[O-] ⇌ CC(C)(C)c1cc([N+](=O)[O-])c(CO)nn1 + O", "heat_of_reaction_ev": -1.081, "gibbs_energy_of_reaction_ev": -0.996}
{"reaction": "CC(C)(C)c1ccc(CO)nn1 + ClCl ⇌ CC(C)(C)c1cc(Cl)c(CO)nn1 + Cl", "heat_of_reaction_ev": -1.263, "gibbs_energy_of_reaction_ev": -1.228}
{"reaction": "CC(C)(C)c1ccc(CO)nn1 + C ⇌ CC + CC(C)c1ccc(CO)nn1", "heat_of_reaction_ev": 0.187, "gibbs_energy_of_reaction_ev": 0.116}
{"reaction": "CC(C)(C)c1ccc(CO)nn1 + ClCl ⇌ CC(C)(C)c1nnc(CO)cc1Cl + Cl", "heat_of_reaction_ev": -1.090, "gibbs_energy_of_reaction_ev": -1.061}
{"reaction": "CC(C)(C)c1ccc(Cc2ccccc2)nn1 + O[N+](=O)[O-] ⇌ CC(C)(C)c1nnc(Cc2ccccc2)cc1[N+](=O)[O-] + O", "heat_of_reaction_ev": -0.921, "gibbs_energy_of_reaction_ev": -0.855}
{"reaction": "CC(C)(C)c1ccc(Cc2ccccc2)nn1 + C ⇌ CC + CC(C)c1ccc(Cc2ccccc2)nn1", "heat_of_reaction_ev": 0.188, "gibbs_energy_of_reaction_ev": 0.114}
{"reaction": "CC(C)(C)c1ccc(Cc2ccccc2)nn1 + ClCl ⇌ CC(C)(C)c1ccc(C(Cl)c2ccccc2)nn1 + Cl", "heat_of_reaction_ev": -1.199, "gibbs_energy_of_reaction_ev": -1.166}
{"reaction": "CC(C)(C)c1ccc(Cc2ccccc2)nn1 + ClCl ⇌ CC(C)(C)c1ccc(Cc2ccc(Cl)cc2)nn1 + Cl", "heat_of_reaction_ev": -1.274, "gibbs_energy_of_reaction_ev": -1.244}
{"reaction": "CC(C)(C)c1ccc(F)nn1 + O[N+](=O)[O-] ⇌ CC(C)(C)c1cc([N+](=O)[O-])c(F)nn1 + O", "heat_of_reaction_ev": -0.870, "gibbs_energy_of_reaction_ev": -0.816}
{"reaction": "CC(C)(C)c1ccc(F)nn1 + C ⇌ CC + CC(C)c1ccc(F)nn1", "heat_of_reaction_ev": 0.187, "gibbs_energy_of_reaction_ev": 0.117}
{"reaction": "CC(C)(C)c1ccc(F)nn1 + O[N+](=O)[O-] ⇌ CC(C)(C)c1nnc(F)cc1[N+](=O)[O-] + O", "heat_of_reaction_ev": -0.831, "gibbs_energy_of_reaction_ev": -0.774}
{"reaction": "CC(C)(C)c1ccc(F)nn1 + ClCl ⇌ CC(C)(C)c1nnc(F)cc1Cl + Cl", "heat_of_reaction_ev": -1.071, "gibbs_energy_of_reaction_ev": -1.044}
{"reaction": "CC(C)(C)c1ccc(N)nn1 + C ⇌ CC + CC(C)c1ccc(N)nn1", "heat_of_reaction_ev": 0.181, "gibbs_energy_of_reaction_ev": 0.116}
{"reaction": "CC(C)(C)c1ccc(N)nn1 + C ⇌ CC(C)C + Cc1ccc(N)nn1", "heat_of_reaction_ev": 0.154, "gibbs_energy_of_reaction_ev": 0.045}
{"reaction": "CC(C)(C)c1ccc(N)nn1 + ClCl ⇌ CC(C)(C)c1cc(Cl)c(N)nn1 + Cl", "heat_of_reaction_ev": -1.304, "gibbs_energy_of_reaction_ev": -1.269}
{"reaction": "CC(C)(C)c1ccc(N)nn1 + ClCl ⇌ CC(C)(CCl)c1ccc(N)nn1 + Cl", "heat_of_reaction_ev": -1.286, "gibbs_energy_of_reaction_ev": -1.253}
{"reaction": "CC(C)(C)c1ccc(S)nn1 + ClCl ⇌ CC(C)(C)c1cc(Cl)c(S)nn1 + Cl", "heat_of_reaction_ev": -1.244, "gibbs_energy_of_reaction_ev": -1.209}
{"reaction": "CC(C)(C)c1ccc(S)nn1 + O[N+](=O)[O-] ⇌ CC(C)(C)c1cc([N+](=O)[O-])c(S)nn1 + O", "heat_of_reaction_ev": -1.096, "gibbs_energy_of_reaction_ev": -1.011}
{"reaction": "CC(C)(C)c1ccc(S)nn1 + C ⇌ CC + CC(C)c1ccc(S)nn1", "heat_of_reaction_ev": 0.189, "gibbs_energy_of_reaction_ev": 0.119}
{"reaction": "CC(C)(C)c1ccc(S)nn1 + ClCl ⇌ CC(C)(C)c1nnc(S)cc1Cl + Cl", "heat_of_reaction_ev": -1.092, "gibbs_energy_of_reaction_ev": -1.063}
{"reaction": "CC(C)(C)c1cccnn1 + C ⇌ CC + CC(C)c1cccnn1", "heat_of_reaction_ev": 0.187, "gibbs_energy_of_reaction_ev": 0.117}
{"reaction": "CC(C)(C)c1cccnn1 + O[N+](=O)[O-] ⇌ CC(C)(C)c1nnccc1[N+](=O)[O-] + O", "heat_of_reaction_ev": -0.893, "gibbs_energy_of_reaction_ev": -0.837}
{"reaction": "CC(C)(C)c1cccnn1 + ClCl ⇌ CC(C)(CCl)c1cccnn1 + Cl", "heat_of_reaction_ev": -1.265, "gibbs_energy_of_reaction_ev": -1.239}
{"reaction": "CC(C)(C)c1cccnn1 + O[N+](=O)[O-] ⇌ CC(C)(C)c1ccc([N+](=O)[O-])nn1 + O", "heat_of_reaction_ev": -1.138, "gibbs_energy_of_reaction_ev": -1.084}